**Conformers (computed, isolated molecules, atoms numbered as in the SMILES, hydrogens last, from a machine-learned potential, ±0.004 eV)**

**CP(C)c1nnoc1NC(=O)N(c1nc(N)ncc1Cl)P(C)C**

conformer,shape,relative energy (eV)
1,C1-P2-C4-N5 -27°; O7-C8-N9-C10 -137°; C8-N9-C10-O11 -3°; N9-C10-N12-C13 -175°; C10-N12-C13-N14 -112°,0.000
2,C1-P2-C4-N5 -50°; O7-C8-N9-C10 -15°; C8-N9-C10-O11 -1°; N9-C10-N12-C13 172°; C10-N12-C13-N14 113°,0.045
3,C1-P2-C4-N5 -52°; O7-C8-N9-C10 0°; C8-N9-C10-O11 1°; N9-C10-N12-C13 -173°; C10-N12-C13-N14 -113°,0.045
4,C1-P2-C4-N5 54°; O7-C8-N9-C10 -22°; C8-N9-C10-O11 1°; N9-C10-N12-C13 172°; C10-N12-C13-N14 113°,0.047
5,C1-P2-C4-N5 51°; O7-C8-N9-C10 22°; C8-N9-C10-O11 -1°; N9-C10-N12-C13 14°; C10-N12-C13-N14 -52°; hydrogen bond N9-H···N14 1.87 Å,0.105

**CP(C)c1noc(NC(=O)c2ccc[nH]2)n1**

conformer,shape,relative energy (eV)
1,C1-P2-C4-N5 119°; O6-C7-N8-C9 -179°; C7-N8-C9-O10 178°; N8-C9-C11-C12 180°; hydrogen bond N15-H···N16 1.83 Å,0.000
2,C1-P2-C4-N5 -123°; O6-C7-N8-C9 -4°; C7-N8-C9-O10 1°; N8-C9-C11-C12 -1°,0.001
3,C1-P2-C4-N5 133°; O6-C7-N8-C9 7°; C7-N8-C9-O10 0°; N8-C9-C11-C12 4°,0.038
4,C1-P2-C4-N5 -128°; O6-C7-N8-C9 174°; C7-N8-C9-O10 -2°; N8-C9-C11-C12 -3°,0.054
5,C1-P2-C4-N5 176°; O6-C7-N8-C9 -176°; C7-N8-C9-O10 177°; N8-C9-C11-C12 179°; hydrogen bond N15-H···N16 1.82 Å,0.061